**Calculated reaction enthalpies from bond strengths (gas phase, 298.15 K, bond dissociation enthalpies in kJ/mol, from a machine-learned potential, ±2 kJ/mol)**

CC#Cn1cccc1 + chlorine (ClCl) → CC#CCl + Cln1cccc1: ΔH 35.9 kJ/mol
  broken: C-N in CC#Cn1cccc1 454.2, Cl-Cl in chlorine (ClCl) 242.0
  formed: C-Cl in CC#CCl 458.8, N-Cl in Cln1cccc1 201.5